**Molecules heated until they break, 1.5 ps at each temperature, calculated**

SMILES	first breaks at (K)	bonds broken	pieces
NOC(=O)OOC1COCCOC(OOC(=O)ON)CO1	2500	C–C, 3 C–O and 2 O–O	C5H8O4, 2 H2NO, CH2O and 2 CO2 (carbon dioxide)
ClC#COC12CC([SiH2][SiH2]C34CC(OC#CCl)(C3)C4)(C1)C2	3200	4 C–C, 2 C–O, 2 C≡C and Si–Si	C5H8Si, C3H4, C2H4Si, 2 CCl and 2 CO
CPC(=O)C(F)(F)[PH]1=N[PH](C(F)(F)C(=O)PC)=N[PH](C(F)(F)C(=O)PC)=N1	4000	3 C–C, 3 C–H, 6 C–P, 3 N=P and 3 P–H	CH5NP2, CH4P, CH2P, 3 CF2 (difluorocarbene), 3 CO (carbon monoxide) and 5 other small pieces
C=CN/C=C/[SiH2]C1CC([SiH2]/C=C/NC=C)CC([SiH2]/C=C/NC=C)C1	4000	3 C–C, 2 C–H, C–Si and Si–H	2 C6H11NSi, C4H7NSi, C2H2 and 2 H
S/C=C/NC1CC12CC2NNCl	2500	Cl–N and N–H	C7H11N3S and HCl (hydrogen chloride)
O=C(NCl)SP[Si](PSC(=O)NCl)(PSC(=O)NCl)PSC(=O)NCl	3200	4 Cl–N, 4 C–S and 3 P–Si	4 CHNO, PSiHS, 3 PHS and 4 Cl
N#CNC(=O)Cc1cccc(CC(=O)NC#N)c1	3200	C–C and C–N	C10H9N2O, CHN2 and CO
C=CC[Si](CC=C)(CC=C)[Si](CC=C)(CC=C)CC=C	4000	2 C–H and 2 C–Si	C12H19Si2, 2 C3H5 and H
O=C(SC(F)(F)F)c1cc(C(=O)SC(F)(F)F)c2c(C(=O)SC(F)(F)F)cc(C(=O)SC(F)(F)F)c(C(=O)SC(F)(F)F)c2c1	3200	C–S	C19H3F12O5S4 and CF3S
C1CC1CSC(SCC1CC1)SCC1CC1	3200	C–C, C–H and 3 C–S	C4H8S, 2 C4H7 and CS2 (carbon disulfide)
O=C(O[N+](=O)[O-])[SiH]1O[SiH2]O[SiH](C(=O)O[N+](=O)[O-])O1	1800	C–Si and 2 N–O	C2H4O7Si3 and 2 NO2
Bc1ccc(NC(=O)NC(=O)Nc2ccc(B)cc2)cc1	none up to 4000	none	C14H15B2N3O2

* * *

SMILES,first breaks at (K),bonds broken,pieces
CC(C)(P)C(F)(F)C1CC(C(F)(F)C(C)(C)P)C1C(F)(F)C(C)(C)P,3200,4 C–C and C–P,"C8H13F2P, C4H6F2, C3H5F2P, CH3 and H2P"
CC(C)(PBr)c1c(C(=O)OC(F)(F)[SiH2]O)c([SiH2]/C=C/C=O)c(PBNNBr)c2cc(P)ccc12,1800,Br–N,C18H24BBrF2N2O4P3Si2 and Br
BC12CC(C#C[SiH]3O[SiH2]O[SiH](C#CC45CC(B)(C4)C5)O3)(C1)C2,4000,"B–C, B–H, 6 C–C and C–H","C11H11O3Si3, C3H6B and BH3"
COC12CC(NNC3CC(PCl)CC(C(=O)C45CC(C(=O)[SiH3])(C4)C5)C3)(C1)C2,3200,"4 C–C, C–H, C–P and N–N","C13H19NO2Si, C6H10NO and PHCl"
C=CC12C3C4C1(Cc1ccccc1)C1(C56CC(NC(=O)NC#N)(C5)C6)C4([SiH2]C(F)(F)C(F)(F)c4ccccc4)C3(C(=O)F)C21C(=O)NOOC(C)(C)P,1800,C–P and O–O,"C34H28F5N4O4Si, C3H6O and H2P"
FOCC12CC3(COF)CC(COF)(C1)CC(COF)(C2)C3,2500,"C–C, 2 C–H and F–O","C13H19F3O3, CO (carbon monoxide) and HF"
O=C(BCC1CCC1P)NCl,1800,B–C and C–N,C5H12BClNP and CO
BrN=Nc1sc(N=NBr)c(N=NBr)c1N=NBr,1800,"4 Br–N, C~S and 4 C–N","C4Br3S, 4 N2 and Br"

* * *

| SMILES | first breaks at (K) | bonds broken | pieces |
| --- | --- | --- | --- |
| [N-]=[N+]=N/N=N/BC12CC(N=[N+]=[N-])(C1)C2 | 1000 | B–N and N–N | C5H7BN6 and N2 (nitrogen) |
| NS[Si](SN)(SN)SN | 3200 | N–S | SiH6N3S4 and H2N |
| C(PC12CC3CC(CC(C3)C1)C2)PC12CC3CC(CC(C3)C1)C2 | 4000 | C–C, C–H and C–P | C11H19P2, C10H14 and H |
| [SiH3]c1cc([SiH3])c2ccc3cccc4ccc1c2c43 | none up to 4000 | none | C16H14Si2 |